## Conformers (computed, gas phase, atoms numbered as in the SMILES, hydrogens last, ±0.4 kJ/mol)

### C=C[C@H](S/C=C/CCl)c1ccc(C#N)cc1

conformer: shape, relative energy (kJ/mol)
- 1: C1-C2-C3-S4 -112°; C2-C3-S4-C5 62°; C3-S4-C5-C6 143°; C5-C6-C7-Cl8 118°; C2-C3-C9-C10 -120°, 0.0
- 2: C1-C2-C3-S4 -114°; C2-C3-S4-C5 62°; C3-S4-C5-C6 146°; C5-C6-C7-Cl8 118°; C2-C3-C9-C10 -116°, 0.0
- 3: C1-C2-C3-S4 128°; C2-C3-S4-C5 -53°; C3-S4-C5-C6 -137°; C5-C6-C7-Cl8 -111°; C2-C3-C9-C10 -115°, 2.4
- 4: C1-C2-C3-S4 -115°; C2-C3-S4-C5 61°; C3-S4-C5-C6 -177°; C5-C6-C7-Cl8 -114°; C2-C3-C9-C10 -120°, 2.8
- 5: C1-C2-C3-S4 1°; C2-C3-S4-C5 176°; C3-S4-C5-C6 125°; C5-C6-C7-Cl8 114°; C2-C3-C9-C10 50°, 4.1

### CCCNC(=O)CC(=O)OO

- 1: C1-C2-C3-N4 62°; C2-C3-N4-C5 81°; C3-N4-C5-O6 4°; N4-C5-C7-C8 36°; C5-C7-C8-O9 -47°; hydrogen bond N4-H···O9 2.06 Å; hydrogen bond O11-H···O9 1.85 Å, 0.0
- 2: C1-C2-C3-N4 64°; C2-C3-N4-C5 152°; C3-N4-C5-O6 -2°; N4-C5-C7-C8 -34°; C5-C7-C8-O9 48°; hydrogen bond N4-H···O9 2.04 Å; hydrogen bond O11-H···O9 1.85 Å, 3.6
- 3: C1-C2-C3-N4 178°; C2-C3-N4-C5 -84°; C3-N4-C5-O6 -4°; N4-C5-C7-C8 -123°; C5-C7-C8-O9 103°; hydrogen bond O11-H···O6 1.75 Å, 8.6
- 4: C1-C2-C3-N4 63°; C2-C3-N4-C5 86°; C3-N4-C5-O6 1°; N4-C5-C7-C8 -119°; C5-C7-C8-O9 104°; hydrogen bond O11-H···O6 1.75 Å, 9.7

### O=CCC(=S)Cl

- 1: O1-C2-C3-C4 -132°; C2-C3-C4-S5 -90°, 0.0
- 2: O1-C2-C3-C4 4°; C2-C3-C4-S5 -102°, 0.2

### NC(=O)[C@H]1SCC[C@H]1B(O)O/C=C/c1cnc2cncnc2n1

- 1: H24-N1-C2-O3 -2°; N1-C2-C4-S5 -5°; C7-C8-B9-O10 119°; C8-B9-O10-H32 -7°; C8-B9-O11-C12 -180°; hydrogen bond O10-H···O3 1.67 Å, 0.0
- 2: H24-N1-C2-O3 166°; N1-C2-C4-S5 31°; C7-C8-B9-O10 -168°; C8-B9-O10-H32 -15°; C8-B9-O11-C12 -178°, 5.8
- 3: H24-N1-C2-O3 166°; N1-C2-C4-S5 37°; C7-C8-B9-O10 -18°; C8-B9-O10-H32 16°; C8-B9-O11-C12 -168°, 7.2
- 4: H24-N1-C2-O3 -173°; N1-C2-C4-S5 -9°; C7-C8-B9-O10 124°; C8-B9-O10-H32 -10°; C8-B9-O11-C12 -176°; hydrogen bond O10-H···O3 1.68 Å, 8.8

### NC(=O)[C@H]1SCC[C@H]1B(O)O/C=C\c1cnc2cncnc2n1

- 1: H24-N1-C2-O3 -174°; N1-C2-C4-S5 -10°; C7-C8-B9-O10 126°; C8-B9-O10-H32 -8°; C8-B9-O11-C12 179°; hydrogen bond O10-H···O3 1.70 Å, 0.0
- 2: H24-N1-C2-O3 168°; N1-C2-C4-S5 39°; C7-C8-B9-O10 -29°; C8-B9-O10-H32 31°; C8-B9-O11-C12 175°, 5.3
- 3: H24-N1-C2-O3 2°; N1-C2-C4-S5 40°; C7-C8-B9-O10 -29°; C8-B9-O10-H32 30°; C8-B9-O11-C12 173°, 5.3
- 4: H24-N1-C2-O3 174°; N1-C2-C4-S5 55°; C7-C8-B9-O10 174°; C8-B9-O10-H32 -7°; C8-B9-O11-C12 180°; hydrogen bond O10-H···O3 1.73 Å, 9.7